Computed positions (Å), a relaxed molecule. Atoms in the order of the SMILES, hydrogens last

28
C12H10ClNO4
C 1.944 -2.063 -1.405
C 1.562 -1.647 -0.022
O 2.303 -1.240 0.834
O 0.224 -1.750 0.158
C -0.229 -1.270 1.408
C -1.669 -1.735 1.600
O -2.123 -2.823 1.376
N -2.358 -0.659 2.129
C -1.641 0.529 2.176
O -2.054 1.564 2.625
C -0.279 0.269 1.541
C -0.141 0.989 0.221
C -1.172 0.989 -0.717
C -1.012 1.600 -1.952
C 0.196 2.217 -2.250
Cl 0.406 2.977 -3.790
C 1.236 2.235 -1.331
C 1.060 1.618 -0.097
H 3.019 -2.196 -1.461
H 1.636 -1.276 -2.094
H 1.424 -2.976 -1.685
H 0.378 -1.695 2.208
H -3.312 -0.727 2.444
H 0.493 0.624 2.220
H -2.116 0.507 -0.492
H -1.810 1.601 -2.679
H 2.167 2.723 -1.579
H 1.871 1.614 0.617

Bonds of each atom but hydrogen, with their lengths:
C1: C2 1.494, H19 1.085, H20 1.090, H21 1.087
C2: C1 1.494, O3 1.203, O4 1.354
O3: C2 1.203
O4: C2 1.354, C5 1.414
C5: O4 1.414, C6 1.525, C11 1.546, H22 1.090
C6: C5 1.525, O7 1.200, N8 1.383
O7: C6 1.200
N8: C6 1.383, C9 1.388, H23 1.007
C9: N8 1.388, O10 1.201, C11 1.525
O10: C9 1.201
C11: C5 1.546, C9 1.525, C12 1.510, H24 1.088
C12: C11 1.510, C13 1.394, C18 1.393
C13: C12 1.394, C14 1.387, H25 1.084
C14: C13 1.387, C15 1.389, H26 1.080
C15: C14 1.389, Cl16 1.730, C17 1.388
Cl16: C15 1.730
C17: C15 1.388, C18 1.391, H27 1.080
C18: C12 1.393, C17 1.391, H28 1.081

Double bonds: C2=O3, C6=O7, C9=O10
Aromatic bonds: C12:C13, C12:C18, C13:C14, C14:C15, C15:C17, C17:C18

SMILES: CC(=O)O[C@@H]1C(=O)NC(=O)[C@@H]1c1ccc(Cl)cc1